Binding of pairs of molecules, calculated (isolated molecules, best geometry found, against the relaxed molecules far apart, from a machine-learned potential, ±0.004 eV)

| pair | energy gained on contact (eV) |
| --- | --- |
| C#N with C1=CCC=C1 | 0.181 |
| CONC(=O)O with C=C | 0.207 |
| OCCBCCl with N#Cc1ccccc1 | 0.334 |
| C[O-] with CNC | 0.790 |

14
C#N and C1=CCC=C1, energy gained on contact 0.181 eV
C 2.243 1.076 -0.712
N 2.975 1.966 -0.657
H 1.555 0.258 -0.767
C -0.357 -1.412 -0.440
C -0.955 -0.314 -0.947
C -1.057 0.731 0.123
C -0.415 0.072 1.306
C -0.019 -1.170 0.965
H -0.162 -2.331 -0.971
H -1.329 -0.192 -1.951
H -2.098 0.997 0.324
H -0.551 1.662 -0.154
H -0.300 0.541 2.269
H 0.471 -1.882 1.611

17
CONC(=O)O and C=C, energy gained on contact 0.207 eV
C 2.629 -2.058 0.551
O 2.313 -0.891 1.304
N 1.920 0.118 0.427
C 0.553 0.236 0.273
O -0.245 -0.645 0.450
O 0.266 1.468 -0.182
H 2.936 -2.797 1.285
H 1.749 -2.409 0.015
H 3.442 -1.855 -0.144
H 2.402 0.976 0.648
H -0.685 1.482 -0.372
C -2.738 0.859 -1.328
C -3.018 1.274 -0.092
H -3.045 1.424 -2.197
H -2.203 -0.067 -1.492
H -2.713 0.694 0.768
H -3.562 2.191 0.086